**Calculated enthalpies of homolysis of O=C(O)CC(=O)CBr (isolated molecules, 298.15 K, machine-learned potential, ±1.9 kJ/mol)**

bond	radicals formed	enthalpy of homolysis (kJ/mol)
C-O	O=[C]CC(=O)CBr + hydroxyl radical, [OH]	458.4
C-C	O=[C]O + [CH2]C(=O)CBr	357.1
C-C	[CH2]C(=O)O + O=[C]CBr	327.1
C-C	O=[C]CC(=O)O + [CH2]Br	347.4
C-Br	[CH2]C(=O)CC(=O)O + bromine atom, [Br]	264.2
O-H	[O]C(=O)CC(=O)CBr + hydrogen atom, [H]	465.8
C-H	O=C(O)[CH]C(=O)CBr + hydrogen atom, [H]	388.4
C-H	O=C(O)CC(=O)[CH]Br + hydrogen atom, [H]	384.1